Bond dissociation enthalpy by substituent, computed (gas phase, 298.15 K, ±0.02 eV)

| substituent | molecule | product | bond dissociation enthalpy (eV) |
| --- | --- | --- | --- |
| trifluoromethyl | O=C(NCC(F)(F)F)c1cccc(C(F)(F)F)c1 | O=C(N[CH]C(F)(F)F)c1cccc(C(F)(F)F)c1 + [H] | 4.103 |
| carbamoyl | NC(=O)CNC(=O)c1cccc(C(F)(F)F)c1 | NC(=O)[CH]NC(=O)c1cccc(C(F)(F)F)c1 + [H] | 3.662 |
| methylthio | CSCNC(=O)c1cccc(C(F)(F)F)c1 | CS[CH]NC(=O)c1cccc(C(F)(F)F)c1 + [H] | 3.977 |
| acetoxy | CC(=O)OCNC(=O)c1cccc(C(F)(F)F)c1 | CC(=O)O[CH]NC(=O)c1cccc(C(F)(F)F)c1 + [H] | 4.243 |
| aminomethyl | NCCNC(=O)c1cccc(C(F)(F)F)c1 | NC[CH]NC(=O)c1cccc(C(F)(F)F)c1 + [H] | 3.985 |
| dimethylamino | CN(C)CNC(=O)c1cccc(C(F)(F)F)c1 | CN(C)[CH]NC(=O)c1cccc(C(F)(F)F)c1 + [H] | 4.006 |
| H | CNC(=O)c1cccc(C(F)(F)F)c1 | [CH2]NC(=O)c1cccc(C(F)(F)F)c1 + [H] | 4.058 |
| methyl | CCNC(=O)c1cccc(C(F)(F)F)c1 | C[CH]NC(=O)c1cccc(C(F)(F)F)c1 + [H] | 4.013 |

| substituent | molecule | product | bond dissociation enthalpy (eV) |
| --- | --- | --- | --- |
| ethynyl | C#CCCCCN=[N+]=[N-] | C#CC[CH]CCN=[N+]=[N-] + [H] | 4.340 |
| acetyl | CC(=O)CCCCN=[N+]=[N-] | CC(=O)C[CH]CCN=[N+]=[N-] + [H] | 4.327 |
| cyclopropyl | [N-]=[N+]=NCCCCC1CC1 | [N-]=[N+]=NCC[CH]CC1CC1 + [H] | 4.307 |
| methylthio | CSCCCCN=[N+]=[N-] | CSC[CH]CCN=[N+]=[N-] + [H] | 4.255 |
| H | CCCCN=[N+]=[N-] | C[CH]CCN=[N+]=[N-] + [H] | 4.284 |
| hydroxymethyl | [N-]=[N+]=NCCCCCO | [N-]=[N+]=NCC[CH]CCO + [H] | 4.267 |
| acetoxy | CC(=O)OCCCCN=[N+]=[N-] | CC(=O)OC[CH]CCN=[N+]=[N-] + [H] | 4.327 |